## Computed conformers of CC(=O)C[C@H]1CC[C@@H](C(C)C)C1 (gas phase, atoms numbered as in the SMILES, hydrogens last, machine-learned potential, ±0.004 eV)

conformer: shape, ΔE (eV)
1: C1-C2-C4-C5 171°; C2-C4-C5-C6 174°; C7-C8-C9-C10 -60°, 0.000
2: C1-C2-C4-C5 -173°; C2-C4-C5-C6 67°; C7-C8-C9-C10 177°, 0.003
3: C1-C2-C4-C5 -69°; C2-C4-C5-C6 -175°; C7-C8-C9-C10 176°, 0.030
4: C1-C2-C4-C5 -114°; C2-C4-C5-C6 66°; C7-C8-C9-C10 176°, 0.031
5: C1-C2-C4-C5 -178°; C2-C4-C5-C6 -58°; C7-C8-C9-C10 -61°, 0.045